A distorted molecule, calculated positions (Å) and forces (eV/Å, ±0.009). Atoms in the order of the SMILES, hydrogens last

## COC(=O)C[C@@H](CC=O)NC(C)=O

Energy above the relaxed shape: 3.152 eV

26
positions, forces
C 1.875 2.360 -3.139 0.290 -0.101 -1.995
O 1.899 1.435 -2.081 -2.284 -3.037 0.850
C 0.611 1.098 -1.533 1.485 5.302 -2.184
O -0.296 1.851 -1.713 -1.244 0.784 -1.409
C 0.567 0.163 -0.526 1.328 -5.063 1.429
C -0.660 0.047 0.363 0.114 2.358 0.976
C -1.894 -0.300 -0.407 -2.109 0.088 -2.545
C -1.989 -1.764 -0.973 2.893 1.922 3.123
O -1.016 -2.486 -0.659 -3.072 0.132 -1.896
N -0.435 -0.910 1.496 0.219 6.763 0.958
C 0.156 -0.372 2.703 0.762 -4.416 -3.460
C 0.524 -1.484 3.596 2.238 -2.850 -1.340
O 0.612 0.705 2.862 -0.344 2.794 -0.099
H 2.918 2.228 -3.558 -1.192 0.804 0.420
H 1.683 3.299 -2.628 0.093 0.528 -0.905
H 1.138 2.187 -4.072 1.253 0.093 2.516
H 0.752 -0.819 -1.036 0.141 0.392 0.756
H 1.437 0.393 0.054 0.642 -0.334 0.741
H -0.789 1.202 0.743 0.070 -3.058 -0.243
H -2.805 -0.187 0.196 0.145 -0.099 0.234
H -2.126 0.446 -1.283 0.782 -1.264 1.494
H -3.002 -1.924 -1.401 0.773 -1.129 -0.359
H -0.492 -1.839 1.295 -0.050 -2.756 -0.293
H -0.090 -2.402 3.405 0.722 0.779 0.476
H 1.717 -1.758 3.604 -2.999 0.771 -0.618
H 0.397 -1.081 4.513 -0.658 0.602 3.372